Vibrations, calculated (isolated molecules, harmonic)

C[C@@H]1CC[C@H]1c1ccc(N)cc1, C11H15N:

Vibrational wavenumbers, cm⁻¹: 37, 70, 107, 167, 201, 229, 264, 275, 323, 369, 407, 413, 421, 532, 551, 597, 652, 655, 730, 749, 797, 829, 834, 849, 902, 921, 927, 944, 956, 969, 978, 1033, 1053, 1088, 1133, 1145, 1154, 1163, 1198, 1222, 1239, 1251, 1258, 1268, 1277, 1303, 1320, 1354, 1371, 1400, 1416, 1472, 1488, 1501, 1502, 1509, 1560, 1632, 1657, 1674, 3024, 3030, 3044, 3054, 3062, 3100, 3102, 3112, 3126, 3163, 3164, 3179, 3181, 3561, 3662
Zero-point energy: 6.439 eV
Entropy at 298.15 K (vibrations below 60 cm^-1 counted as 60): 435.3 J/(mol K)
Rotational constants (GHz): 2.337, 0.470, 0.452

C=Cc1ccc(CO)[nH]1, C7H9NO:

Vibrational wavenumbers, cm⁻¹: 54, 90, 122, 177, 242, 311, 358, 431, 491, 516, 582, 611, 659, 726, 750, 792, 857, 890, 967, 990, 1006, 1010, 1045, 1060, 1068, 1192, 1209, 1275, 1308, 1319, 1355, 1418, 1440, 1463, 1477, 1513, 1540, 1615, 1688, 3043, 3093, 3150, 3176, 3244, 3246, 3258, 3669, 3826
Zero-point energy: 4.050 eV
Entropy at 298.15 K (vibrations below 60 cm^-1 counted as 60): 387.8 J/(mol K)
Rotational constants (GHz): 3.089, 1.082, 0.829